**Isomers, computed (gas phase, 298.15 K)**

C11H10O2 (±2 kJ/mol)

| isomer | enthalpy above the lowest of these (kJ/mol) |
| --- | --- |
| COc1cccc2ccc(O)cc12 | 0 |
| C=CC(=O)C(=O)c1ccc(C)cc1 | 69 |
| C#Cc1cccc(OCC(C)=O)c1 | 196 |
| CC#CC(=O)COc1ccccc1 | 210 |

C11H14 (±0.9 kJ/mol)

| isomer | enthalpy above the lowest of these (kJ/mol) |
| --- | --- |
| C=C[C@H]1CCC=C[C@H]1C#CC | 0 |
| C=C[C@H]1CCC=C[C@@H]1C#CC | 0 |

C6H13NO3S (±2 kJ/mol)

| isomer | enthalpy above the lowest of these (kJ/mol) |
| --- | --- |
| CCCN(C=O)CS(C)(=O)=O | 0 |
| CC(=O)C[C@H](N)CS(C)(=O)=O | 2 |
| NS(=O)(=O)[C@H]1CCCOCC1 | 28 |
| COCNS(=O)(=O)CC1CC1 | 139 |
| CN(C)CO/C=C/S(C)(=O)=O | 146 |

C7H9F2NO4 (±3 kJ/mol)

| isomer | enthalpy above the lowest of these (kJ/mol) |
| --- | --- |
| CC(=O)NCC(=O)OC(=O)CC(F)F | 0 |
| CCOc1nc(O)c(C(F)(F)CO)o1 | 150 |

C12H16N4O (±1.1 kJ/mol)

| isomer | enthalpy above the lowest of these (kJ/mol) |
| --- | --- |
| O=C(Nc1cccnn1)[C@H]1C[C@H]2NCCC[C@H]21 | 0 |
| O=C(Nc1cccnn1)[C@H]1C[C@@H]2NCCC[C@@H]21 | 1 |
| O=C(Nc1cccnn1)[C@H]1C[C@H]2NCCC[C@@H]21 | 26 |
| O=C(Nc1cccnn1)[C@H]1C[C@@H]2NCCC[C@H]21 | 28 |

C15H13F2N (±3 kJ/mol)

| isomer | enthalpy above the lowest of these (kJ/mol) |
| --- | --- |
| Cc1cccc(/C(=C\c2ccccn2)C(F)F)c1 | 0 |
| C/N=C(\Cc1ccc(F)cc1)c1ccc(F)cc1 | 26 |

C10H13NO (±2 kJ/mol)

| isomer | enthalpy above the lowest of these (kJ/mol) |
| --- | --- |
| CCc1ccc(NC(C)=O)cc1 | 0 |
| CC(=O)c1ccncc1C(C)C | 72 |
| Cc1ccc(/C=C(\O)CN)cc1 | 85 |
| C=CCc1cccnc1COC | 186 |

C14H13F (±3 kJ/mol)

| isomer | enthalpy above the lowest of these (kJ/mol) |
| --- | --- |
| Cc1ccc(-c2ccc(CF)cc2)cc1 | 0 |
| FCCc1cccc(-c2ccccc2)c1 | 1 |
| Fc1ccc(CCc2ccccc2)cc1 | 5 |
| C=C[C@@H]1C=C[C@@H](c2ccc(F)cc2)C=C1 | 161 |
| CC#C/C=C(\c1ccc(F)cc1)C1CC1 | 287 |